Deprotonation enthalpies (computed, gas phase, 298.15 K, ±0.03 eV)

COC(=O)COc1cccc(C#N)c1

ion formed	atom	deprotonation enthalpy (eV)
COC(=O)[CH-]Oc1cccc(C#N)c1	C	15.383

COC(=O)COc1cccc(C(N)=O)c1

ion formed	atom	deprotonation enthalpy (eV)
COC(=O)COc1cccc(C([NH-])=O)c1	N	15.238
COC(=O)[CH-]Oc1cccc(C(N)=O)c1	C	15.403

COC(=O)COc1cccc(CO)c1

ion formed	atom	deprotonation enthalpy (eV)
COC(=O)[CH-]Oc1cccc(CO)c1	C	15.674
COC(=O)COc1cccc(C[O-])c1	O	15.911

COC(=O)COc1cccc(F)c1

ion formed	atom	deprotonation enthalpy (eV)
COC(=O)[CH-]Oc1cccc(F)c1	C	15.618

COC(=O)COc1cccc(N(C)C)c1

ion formed	atom	deprotonation enthalpy (eV)
COC(=O)[CH-]Oc1cccc(N(C)C)c1	C	15.840

COC(=O)COc1cccc(N)c1

ion formed	atom	deprotonation enthalpy (eV)
COC(=O)[CH-]Oc1cccc(N)c1	C	15.772
COC(=O)COc1cccc([NH-])c1	N	15.777

COC(=O)COc1cccc(O)c1

ion formed	atom	deprotonation enthalpy (eV)
COC(=O)COc1cccc([O-])c1	O	14.991
COC(=O)[CH-]Oc1cccc(O)c1	C	15.737

COC(=O)COc1cccc(OC(C)=O)c1

ion formed	atom	deprotonation enthalpy (eV)
[CH2-]C(=O)Oc1cccc(OCC(=O)OC)c1	C	15.573
COC(=O)[CH-]Oc1cccc(OC(C)=O)c1	C	15.632